**Vibrations of CCc1cc(O)n[nH]1, C5H8N2O (calculated, isolated molecules, harmonic)**

Harmonic vibrations (cm^-1): 20, 125, 202, 289, 302, 367, 391, 450, 477, 599, 693, 716, 758, 783, 788, 973, 1005, 1049, 1068, 1094, 1150, 1190, 1234, 1274, 1340, 1369, 1417, 1459, 1494, 1505, 1514, 1549, 1562, 1627, 3044, 3046, 3095, 3123, 3130, 3277, 3693, 3817
Zero-point energy: 3.599 eV
Entropy at 298.15 K (vibrations below 60 cm^-1 counted as 60): 362.8 J/(mol K)
Rotational constants (GHz): 5.667, 1.245, 1.113